Calculated enthalpies of isomers (isolated molecules, 298.15 K):

**C9H12O2S2 (±1 kJ/mol)**

isomer: enthalpy above the lowest of these (kJ/mol)
- C=C[C@H](C#CC)S/C=C/S(C)(=O)=O: 0.0
- C=C[C@H](C#CC)S/C=C\S(C)(=O)=O: 6.8

**C8H10FN3O4S (±1.1 kJ/mol)**

- NS(=O)(=O)[C@H]1CC[C@@H]1OC(=O)c1n[nH]cc1F: 0.0
- NS(=O)(=O)[C@H]1CC[C@H]1OC(=O)c1n[nH]cc1F: 3.3

**C7H14O4 (±0.9 kJ/mol)**

- CCC[C@H](O)[C@@H](O)C(=O)OC: 0.0
- CCC[C@H](O)[C@H](O)C(=O)OC: 12.9

**C5H8O2 (±0.7 kJ/mol)**

- COC/C=C\C=O: 9.5
- COC/C=C/C=O: 0.0

**C17H22F3N (±4 kJ/mol)**

- C[C@H]1[C@H]2C[C@H]2[C@@H](C(F)(F)F)CC[C@@H]1N(C)c1ccccc1: 64.3
- NCC[C@H](c1ccccc1)[C@H]1C[C@H]2C[C@H](C(F)(F)F)C[C@H]21: 0.0

**C4H10OSi (±0.7 kJ/mol)**

- C[C@H](O)/C=C/[SiH3]: 0.0
- C[C@H](O)/C=C\[SiH3]: 4.4

**C7H10N2O (±0.8 kJ/mol)**

- C=C[C@H](C#N)OC/C=C/N: 1.7
- C=C[C@H](C#N)OC/C=C\N: 0.0

**C10H9F2NO3 (±1.1 kJ/mol)**

- O=C(CC(F)F)O/N=C\Oc1ccccc1: 0.0
- O=C(CC(F)F)O/N=C/Oc1ccccc1: 2.3